Calculated reaction enthalpies from bond strengths (gas phase, 298.15 K, bond dissociation enthalpies in kcal/mol, from a machine-learned potential, ±0.5 kcal/mol)

CCc1cc(CN)no1 + bromine, BrBr -> bromoethane, CCBr + NCc1cc(Br)on1
Broken: C-C in CCc1cc(CN)no1 110.8, Br-Br in bromine, BrBr 46.0
Formed: C-Br in bromoethane, CCBr 70.9, C-Br in NCc1cc(Br)on1 84.3
ΔH = 156.8 - 155.2 = 1.6 kcal/mol